Computed geometry and vibrations (isolated molecules, Å, at the energy minimum):

**CNc1c(/C=N/O)oc2c1[C@@H](Br)CCN2, C9H12BrN3O2**

27
C9H12BrN3O2
C -0.314 1.053 -2.631
N 0.789 0.938 -1.700
C 0.593 0.501 -0.421
C 1.425 0.789 0.635
C 2.582 1.606 0.738
N 3.051 2.201 -0.305
O 4.166 2.983 0.058
O 0.983 0.128 1.784
C -0.110 -0.540 1.419
C -0.431 -0.368 0.100
C -1.614 -1.036 -0.467
Br -1.083 -2.573 -1.633
C -2.511 -1.548 0.655
C -1.718 -2.228 1.761
N -0.803 -1.254 2.359
H -0.704 0.068 -2.881
H 0.059 1.502 -3.548
H -1.129 1.676 -2.249
H 1.513 1.640 -1.762
H 3.057 1.731 1.707
H 4.455 3.336 -0.785
H -2.175 -0.417 -1.159
H -3.254 -2.236 0.256
H -3.033 -0.685 1.077
H -1.176 -3.083 1.346
H -2.391 -2.584 2.537
H -0.229 -1.600 3.112

Vibrational wavenumbers, cm⁻¹: 45, 70, 91, 100, 122, 142, 161, 193, 203, 231, 296, 311, 329, 335, 349, 358, 384, 405, 480, 498, 534, 585, 611, 652, 674, 707, 724, 755, 780, 886, 930, 954, 969, 1016, 1019, 1059, 1068, 1123, 1153, 1172, 1202, 1204, 1217, 1226, 1244, 1276, 1302, 1330, 1369, 1378, 1406, 1441, 1458, 1472, 1501, 1508, 1511, 1519, 1536, 1559, 1628, 1650, 1681, 2999, 3016, 3041, 3089, 3114, 3122, 3137, 3138, 3140, 3553, 3594, 3850
Zero-point energy: 134.2 kcal/mol
Entropy at 298.15 K (vibrations below 60 cm^-1 counted as 60): 509.4 J/(mol K)
Rotational constants (GHz): 0.757, 0.286, 0.228

**CCc1ccnc(C(F)(F)F)c1CCCc1nn[nH]n1, C12H14F3N5**

34
C12H14F3N5
C 0.596 -2.493 -0.885
C -0.563 -1.497 -0.954
C -0.159 -0.220 -1.642
C -0.354 -0.093 -3.014
C 0.065 1.056 -3.666
N 0.666 2.064 -3.038
C 0.850 1.940 -1.727
C 1.570 3.113 -1.087
F 0.875 3.610 -0.047
F 1.777 4.108 -1.930
F 2.767 2.740 -0.604
C 0.463 0.836 -0.957
C 0.650 0.755 0.535
C -0.610 1.173 1.302
C -0.591 0.683 2.754
C -0.762 -0.792 2.827
N 0.255 -1.689 2.753
N -0.293 -2.878 2.776
N -1.589 -2.666 2.859
N -1.946 -1.392 2.896
H 0.291 -3.405 -0.374
H 0.935 -2.753 -1.887
H 1.443 -2.075 -0.342
H -1.389 -1.943 -1.509
H -0.933 -1.292 0.050
H -0.831 -0.888 -3.571
H -0.083 1.177 -4.731
H 1.485 1.370 0.861
H 0.910 -0.269 0.801
H -1.501 0.776 0.809
H -0.700 2.258 1.285
H 0.353 0.952 3.228
H -1.398 1.150 3.315
H -2.252 -3.420 2.912

Vibrational wavenumbers, cm⁻¹: 28, 28, 48, 55, 62, 86, 102, 121, 149, 184, 202, 216, 240, 256, 299, 327, 351, 368, 374, 414, 452, 465, 518, 550, 567, 597, 598, 655, 671, 682, 737, 740, 768, 794, 810, 814, 847, 866, 869, 890, 990, 991, 1009, 1027, 1054, 1065, 1069, 1078, 1091, 1116, 1138, 1150, 1161, 1182, 1189, 1212, 1222, 1243, 1258, 1264, 1286, 1318, 1324, 1333, 1349, 1351, 1368, 1382, 1396, 1419, 1464, 1476, 1494, 1495, 1500, 1503, 1507, 1516, 1531, 1546, 1613, 1637, 3043, 3046, 3055, 3069, 3082, 3098, 3107, 3124, 3125, 3126, 3134, 3175, 3191, 3658
Zero-point energy: 166.0 kcal/mol
Entropy at 298.15 K (vibrations below 60 cm^-1 counted as 60): 575.3 J/(mol K)
Rotational constants (GHz): 0.592, 0.213, 0.175

**CS[C@@H]1CCN(C2CC2)C1, C8H15NS**

25
C8H15NS
C 2.616 2.227 -2.284
S 2.316 0.543 -1.728
C 0.634 0.743 -1.103
C 0.528 1.533 0.221
C 0.139 0.471 1.241
N -0.700 -0.427 0.454
C -1.037 -1.641 1.125
C -2.237 -1.627 2.020
C -2.288 -2.343 0.694
C 0.067 -0.644 -0.767
H 2.546 2.931 -1.457
H 1.910 2.506 -3.065
H 3.624 2.260 -2.689
H 0.046 1.220 -1.887
H -0.262 2.279 0.145
H 1.458 2.038 0.476
H 1.035 -0.050 1.613
H -0.412 0.861 2.095
H -0.197 -2.267 1.429
H -2.209 -2.224 2.918
H -2.768 -0.691 2.094
H -2.851 -1.872 -0.097
H -2.294 -3.422 0.697
H -0.560 -1.053 -1.557
H 0.896 -1.349 -0.589

Vibrational wavenumbers, cm⁻¹: 35, 82, 88, 132, 173, 182, 193, 262, 328, 360, 413, 482, 543, 624, 698, 746, 783, 837, 848, 890, 931, 949, 958, 974, 976, 994, 1027, 1048, 1068, 1072, 1074, 1098, 1136, 1190, 1192, 1202, 1218, 1240, 1256, 1262, 1286, 1311, 1328, 1358, 1364, 1393, 1418, 1460, 1477, 1485, 1491, 1506, 1512, 1522, 2927, 2941, 3040, 3057, 3061, 3073, 3100, 3106, 3119, 3124, 3145, 3149, 3154, 3239, 3251
Zero-point energy: 138.6 kcal/mol
Entropy at 298.15 K (vibrations below 60 cm^-1 counted as 60): 429.9 J/(mol K)
Rotational constants (GHz): 3.433, 0.532, 0.492

**CS(=O)(=O)[C@@H]1C[C@@H]([N+](=O)[O-])C(=O)O1, C5H7NO6S**

20
C5H7NO6S
C 1.552 1.823 1.838
S 0.090 0.870 1.610
O 0.370 -0.494 1.958
O -1.027 1.554 2.188
C -0.160 0.887 -0.177
C -1.287 -0.087 -0.528
C -0.526 -1.375 -0.776
N -1.058 -2.159 -1.935
O -1.203 -3.355 -1.773
O -1.288 -1.538 -2.961
C 0.890 -0.916 -1.126
O 1.768 -1.551 -1.606
O 1.015 0.407 -0.805
H 1.361 2.846 1.529
H 2.358 1.370 1.268
H 1.765 1.781 2.904
H -0.339 1.912 -0.491
H -1.760 0.236 -1.452
H -2.029 -0.164 0.262
H -0.491 -2.048 0.074

Vibrational wavenumbers, cm⁻¹: 38, 56, 64, 81, 155, 178, 187, 223, 241, 317, 331, 368, 426, 500, 512, 519, 547, 665, 707, 713, 769, 791, 799, 859, 958, 974, 976, 994, 1026, 1066, 1110, 1148, 1190, 1212, 1268, 1296, 1312, 1335, 1356, 1363, 1384, 1397, 1458, 1464, 1491, 1628, 1889, 3064, 3096, 3128, 3156, 3166, 3170, 3184
Zero-point energy: 87.6 kcal/mol
Entropy at 298.15 K (vibrations below 60 cm^-1 counted as 60): 464.6 J/(mol K)
Rotational constants (GHz): 1.565, 0.466, 0.428

**CS(=O)(=O)[C@@H]1C[C@H]([N+](=O)[O-])C(=O)O1, C5H7NO6S**

20
C5H7NO6S
C -2.146 -1.055 1.967
S -0.774 -1.547 0.979
O 0.408 -1.500 1.781
O -1.112 -2.722 0.234
C -0.661 -0.236 -0.253
C 0.638 -0.382 -1.049
C 0.997 1.068 -1.295
N 2.468 1.334 -1.334
O 2.868 2.052 -2.233
O 3.144 0.825 -0.459
C 0.385 1.804 -0.105
O 0.658 2.878 0.317
O -0.606 1.022 0.408
H -1.922 -0.095 2.422
H -2.249 -1.827 2.727
H -3.036 -1.014 1.346
H -1.560 -0.288 -0.865
H 0.503 -0.965 -1.953
H 1.404 -0.832 -0.419
H 0.593 1.481 -2.215

Vibrational wavenumbers, cm⁻¹: 32, 40, 50, 85, 163, 173, 187, 232, 249, 289, 308, 353, 420, 498, 522, 527, 544, 632, 703, 712, 765, 791, 814, 858, 963, 974, 979, 991, 1041, 1098, 1108, 1162, 1190, 1223, 1263, 1316, 1319, 1347, 1356, 1367, 1393, 1397, 1459, 1463, 1496, 1633, 1888, 3064, 3083, 3090, 3128, 3169, 3170, 3184
Zero-point energy: 87.6 kcal/mol
Entropy at 298.15 K (vibrations below 60 cm^-1 counted as 60): 466.0 J/(mol K)
Rotational constants (GHz): 1.550, 0.445, 0.402

**CS(=O)(=O)OCCc1ccc(F)cc1, C9H11FO3S**

25
C9H11FO3S
C 1.313 1.265 1.320
S 2.276 1.615 -0.111
O 1.980 2.940 -0.544
O 3.611 1.196 0.123
O 1.697 0.588 -1.165
C 0.508 0.952 -1.904
C -0.347 -0.294 -2.034
C -0.821 -0.785 -0.694
C -0.121 -1.774 -0.006
C -0.512 -2.179 1.266
C -1.615 -1.574 1.840
F -2.001 -1.957 3.067
C -2.340 -0.591 1.189
C -1.932 -0.204 -0.083
H 1.656 1.941 2.098
H 0.263 1.441 1.100
H 1.478 0.230 1.603
H -0.023 1.745 -1.381
H 0.828 1.328 -2.873
H 0.229 -1.068 -2.542
H -1.198 -0.046 -2.672
H 0.747 -2.228 -0.465
H 0.021 -2.947 1.807
H -3.202 -0.154 1.669
H -2.493 0.560 -0.607

Vibrational wavenumbers, cm⁻¹: 26, 38, 55, 98, 126, 163, 211, 240, 296, 326, 331, 339, 420, 422, 427, 458, 483, 528, 538, 570, 645, 722, 733, 750, 817, 835, 845, 849, 924, 960, 978, 981, 986, 992, 1033, 1036, 1088, 1119, 1178, 1209, 1228, 1235, 1268, 1283, 1320, 1339, 1366, 1377, 1407, 1426, 1450, 1459, 1466, 1484, 1521, 1554, 1643, 1660, 3053, 3066, 3070, 3105, 3130, 3168, 3173, 3182, 3189, 3216, 3216
Zero-point energy: 121.3 kcal/mol
Entropy at 298.15 K (vibrations below 60 cm^-1 counted as 60): 479.8 J/(mol K)
Rotational constants (GHz): 1.117, 0.370, 0.328